Electron affinities of radicals, calculated (gas phase, 298.15 K, from a machine-learned potential, ±0.4 kcal/mol)

radical: anion; electron affinity (kcal/mol)
N#C[C]1CCN(N)CC1: N#C[C-]1CCN(N)CC1; 32.7
N#CC1CCN([NH])CC1: N#CC1CCN([NH-])CC1; 13.5
C[N]C(=O)NCN: C[N-]C(=O)NCN; 56.8
CNC(=O)[N]CN: CNC(=O)[N-]CN; 57.9
CNC(=O)NC[NH]: CNC(=O)NC[NH-]; 42.1